Distorted molecules: computed positions (Å) and forces (eV/Å, ±0.009); atoms in the order of the SMILES, hydrogens last

C[Si](C)(C)C[C@@H](Cl)c1ccc(F)cc1

Energy above the relaxed shape: 3.523 eV

atom x y z Fx Fy Fz
C1 -1.264 0.557 1.340 0.006 -0.012 -0.028
Si2 -0.338 -1.064 1.352 -0.001 -0.035 0.041
C3 1.342 -0.835 2.141 0.014 -0.016 -0.025
C4 -1.323 -2.330 2.308 0.001 -0.006 -0.008
C5 -0.115 -1.767 -0.391 -0.023 0.023 -0.002
C6 0.913 -1.071 -1.262 0.004 -0.052 -0.008
Cl7 1.077 -1.951 -2.843 0.002 0.022 0.002
C8 0.604 0.375 -1.526 0.101 -0.306 0.040
C9 1.486 1.364 -1.105 1.438 -1.287 0.733
C10 1.184 2.713 -1.269 6.733 -2.268 3.387
C11 0.079 2.658 -1.821 -3.427 13.190 -1.799
F12 -0.320 4.343 -2.033 0.540 -2.281 0.290
C13 -0.908 2.089 -2.319 -4.574 -5.597 -2.291
C14 -0.590 0.751 -2.143 -0.722 -1.839 -0.340
H15 -0.703 1.347 0.841 -0.008 0.019 0.026
H16 -2.224 0.458 0.831 -0.005 0.000 0.004
H17 -1.463 0.879 2.364 0.002 0.013 -0.008
H18 1.922 -0.064 1.632 0.007 0.005 0.003
H19 1.238 -0.531 3.183 -0.002 0.001 0.007
H20 1.921 -1.760 2.120 -0.012 0.017 0.003
H21 -2.293 -2.503 1.841 -0.010 0.000 -0.001
H22 -0.802 -3.286 2.355 0.007 0.001 0.001
H23 -1.503 -1.996 3.330 0.003 0.007 -0.003
H24 0.170 -2.818 -0.287 0.003 -0.003 -0.005
H25 -1.084 -1.762 -0.899 0.010 -0.003 0.004
H26 1.902 -1.149 -0.816 -0.008 0.015 0.001
H27 2.422 1.084 -0.639 0.028 -0.153 0.019
H28 1.859 3.491 -0.944 -0.604 0.191 -0.304
H29 -1.827 2.397 -2.795 0.458 0.507 0.232
H30 -1.273 -0.010 -2.497 0.040 -0.155 0.025

CC(=O)N/C=C/COO

Energy above the relaxed shape: 4.438 eV

atom x y z Fx Fy Fz
C1 -2.908 1.241 -1.233 -0.789 5.925 -0.076
C2 -1.941 0.214 -0.813 -7.539 -2.353 -7.637
O3 -2.183 -0.880 -1.377 1.331 0.254 2.041
N4 -0.945 0.641 -0.242 9.017 -1.088 5.396
C5 0.055 -0.261 0.213 3.317 -3.473 1.544
C6 1.137 -0.110 1.182 -6.826 4.441 -4.308
C7 2.031 -1.195 1.292 -3.944 -1.360 6.122
O8 3.161 -0.950 0.817 8.339 1.731 2.213
O9 3.269 -1.218 -0.457 -0.945 2.701 -6.231
H10 -3.247 1.297 -2.334 0.709 -0.766 1.977
H11 -2.454 2.504 -1.037 -1.101 -3.616 -0.484
H12 -3.760 1.246 -0.539 -0.050 -0.156 -0.528
H13 -0.724 1.504 0.157 -0.996 1.872 0.004
H14 0.026 -1.388 -0.218 -0.509 3.042 0.768
H15 1.281 0.974 1.533 0.282 -1.981 -0.007
H16 2.244 -1.297 2.388 -0.230 -0.295 -0.433
H17 1.620 -2.103 0.998 -0.947 -1.736 -0.789
H18 2.990 -0.274 -0.854 0.882 -3.142 0.429